A relaxed molecule: calculated positions (Å); atoms in the order of the SMILES, hydrogens last

{"atoms": ["C", "C", "C", "C", "C", "C", "C", "C", "C", "S", "C", "H", "H", "H", "H", "H", "H", "H", "H", "H", "H", "H", "H", "H", "H"],
 "positions": [[-1.266, -2.043, -1.271], [0.188, -1.575, -1.267], [0.555, -0.94, -2.609], [0.462, -0.631, -0.119], [1.392, -0.96, 0.867], [1.647, -0.091, 1.922], [0.974, 1.122, 2.003], [0.04, 1.469, 1.03], [-0.707, 2.764, 1.133], [-2.396, 2.565, 1.792], [-0.207, 0.588, -0.021], [-1.525, -2.528, -0.331], [-1.943, -1.2, -1.411], [-1.438, -2.75, -2.083], [0.826, -2.451, -1.122], [1.597, -0.627, -2.623], [0.394, -1.647, -3.423], [-0.063, -0.063, -2.801], [1.919, -1.903, 0.806], [2.372, -0.358, 2.678], [1.175, 1.802, 2.821], [-0.165, 3.477, 1.75], [-0.854, 3.212, 0.15], [-2.036, 1.905, 2.899], [-0.942, 0.861, -0.768]]}

SMILES: CC(C)c1cccc(CS)c1